## Bond dissociation enthalpy by substituent, calculated (isolated molecules, 298.15 K, machine-learned potential, ±3 kJ/mol)

substituent  molecule                          product                                   bond dissociation enthalpy (kJ/mol)
tert-butyl   CC(C)(C)Cc1cccc(O[N+](=O)[O-])c1  CC(C)(C)Cc1[c]c(O[N+](=O)[O-])ccc1 + [H]  478.9
methyl       CCc1cccc(O[N+](=O)[O-])c1         CCc1[c]c(O[N+](=O)[O-])ccc1 + [H]         480.3
H            Cc1cccc(O[N+](=O)[O-])c1          Cc1[c]c(O[N+](=O)[O-])ccc1 + [H]          480.4
mercapto     O=[N+]([O-])Oc1cccc(CS)c1         O=[N+]([O-])Oc1[c]c(CS)ccc1 + [H]         481.4
chloro       O=[N+]([O-])Oc1cccc(CCl)c1        O=[N+]([O-])Oc1[c]c(CCl)ccc1 + [H]        482.9